Distorted molecules, computed positions (bohr) and forces (hartree/bohr, ±0.00018). Atoms in the order of the SMILES, hydrogens last

**N#C/C=C/OC[SiH3]**

Energy above the relaxed shape: 0.0098 hartree

atom x y z Fx Fy Fz
N1 2.422 2.388 7.887 0.0128 0.0199 0.0573
C2 1.888 1.706 5.929 -0.0152 -0.0305 -0.0879
C3 1.415 0.776 3.340 -0.0048 0.0146 0.0337
C4 -0.664 1.574 2.121 -0.0031 0.0207 0.0350
O5 -1.394 0.899 -0.151 -0.0155 0.0187 -0.0055
C6 0.157 -0.778 -1.446 -0.0307 -0.0523 -0.0114
Si7 -1.409 -1.401 -4.635 0.0167 -0.0024 -0.0006
H8 2.694 -0.587 2.603 0.0076 -0.0053 -0.0029
H9 -1.942 2.956 3.084 0.0106 -0.0151 -0.0148
H10 2.036 -0.206 -1.664 0.0303 0.0171 -0.0006
H11 0.187 -2.607 -0.383 0.0026 0.0099 -0.0068
H12 -1.446 0.957 -6.081 -0.0031 0.0036 -0.0009
H13 0.248 -3.196 -6.054 -0.0051 0.0020 0.0047
H14 -3.941 -2.440 -4.269 -0.0032 -0.0010 0.0007

**CC(=O)C/C=C(\C1CC1)[C@@H]1CO1**

Energy above the relaxed shape: 0.0137 hartree

atom x y z Fx Fy Fz
C1 -6.204 -0.581 3.587 0.0197 -0.0352 0.0144
C2 -4.118 -0.798 1.702 -0.0332 0.0039 -0.0656
O3 -4.643 -0.506 -0.602 0.0219 -0.0063 0.0542
C4 -1.541 -1.445 2.651 0.0191 0.0066 -0.0184
C5 0.271 -2.221 0.556 -0.0089 -0.0235 0.0028
C6 2.100 -0.787 -0.404 0.0117 0.0093 0.0015
C7 2.671 1.892 0.427 -0.0142 -0.0116 -0.0206
C8 0.602 3.826 0.373 0.0076 0.0105 0.0015
C9 2.692 3.937 -1.586 0.0052 0.0060 0.0193
C10 3.795 -1.825 -2.445 0.0147 0.0367 0.0260
C11 2.769 -2.366 -4.933 0.0315 0.0091 -0.0277
O12 3.423 -4.272 -3.188 -0.0070 -0.0377 -0.0047
H13 -5.603 0.559 5.132 0.0038 0.0089 0.0160
H14 -7.875 0.141 2.810 -0.0215 0.0086 -0.0141
H15 -6.531 -2.536 4.344 0.0002 0.0171 -0.0044
H16 -1.658 -2.920 4.062 -0.0022 -0.0029 0.0052
H17 -0.848 0.277 3.579 0.0002 -0.0044 0.0013
H18 0.109 -4.204 -0.209 -0.0009 0.0247 0.0093
H19 4.061 2.108 1.862 0.0094 -0.0003 0.0101
H20 0.577 5.270 1.832 0.0012 -0.0032 -0.0027
H21 -1.237 3.244 -0.265 -0.0023 -0.0025 -0.0024
H22 2.177 3.371 -3.449 -0.0001 -0.0013 -0.0096
H23 4.154 5.404 -1.411 -0.0113 -0.0083 -0.0027
H24 5.804 -1.269 -2.268 -0.0121 -0.0008 -0.0025
H25 3.992 -2.219 -6.635 -0.0085 -0.0031 0.0150
H26 0.837 -2.030 -5.245 -0.0242 -0.0004 -0.0012

**C[S@@](=O)CC(=O)O/N=C/c1ccc([N+](=O)[O-])cc1**

Energy above the relaxed shape: 0.0928 hartree

atom x y z Fx Fy Fz
C1 4.117 0.486 -9.011 0.0177 0.0026 0.0043
S2 0.876 -0.200 -9.202 -0.0168 -0.0187 0.0002
O3 0.344 -2.474 -7.607 0.0064 0.0135 -0.0073
C4 -0.394 2.525 -7.531 0.1028 0.0397 -0.0291
C5 0.536 2.690 -4.909 -0.0565 -0.0361 -0.0271
O6 2.497 3.470 -4.336 0.0640 0.0308 0.0290
O7 -1.191 1.489 -3.511 0.0061 0.0080 0.0505
N8 -0.410 1.556 -0.724 -0.0098 -0.0054 -0.0464
C9 -1.760 -0.146 0.256 -0.0272 -0.0213 0.0384
C10 -1.511 -0.618 3.069 0.0666 0.0555 -0.0335
C11 0.357 0.721 4.519 0.0052 0.0178 -0.0728
C12 0.650 0.169 7.060 0.0940 0.1259 -0.1071
C13 -0.732 -1.442 8.000 -0.1857 -0.1809 0.0889
N14 -0.638 -1.965 10.740 0.0287 0.0125 0.0405
O15 0.919 -0.680 11.919 -0.0037 -0.0004 -0.0092
O16 -1.924 -3.550 11.841 -0.0069 0.0010 -0.0263
C17 -2.868 -2.865 6.790 0.0716 0.0437 -0.0296
C18 -2.895 -2.439 4.121 -0.0755 -0.0462 0.0617
H19 4.530 2.244 -10.016 -0.0026 -0.0017 0.0012
H20 4.673 0.668 -7.030 0.0017 -0.0019 -0.0037
H21 5.124 -1.063 -9.944 -0.0038 0.0024 0.0039
H22 0.386 4.249 -8.572 -0.0148 -0.0232 0.0104
H23 -2.221 2.306 -7.778 -0.0917 -0.0053 -0.0064
H24 -3.302 -1.288 -0.679 0.0236 0.0146 0.0018
H25 1.668 2.204 3.369 -0.0356 -0.0382 0.0361
H26 1.965 1.341 7.901 0.0240 0.0097 0.0310
H27 -4.082 -4.124 7.824 0.0022 -0.0002 0.0008
H28 -4.511 -3.299 3.111 0.0163 0.0019 -0.0001

**C=CCC(=O)/C=C/Cc1ccccc1**

Energy above the relaxed shape: 0.0196 hartree

atom x y z Fx Fy Fz
C1 5.895 2.538 0.973 -0.0161 -0.0071 0.0153
C2 6.250 0.134 1.585 0.0070 -0.0231 -0.0108
C3 4.835 -1.355 3.571 0.0033 0.0212 -0.0008
C4 3.156 -3.338 2.450 0.0205 -0.0406 -0.0045
O5 3.716 -5.611 2.634 -0.0110 0.0296 -0.0012
C6 0.983 -2.434 1.023 -0.0373 -0.0162 -0.0113
C7 -0.800 -3.997 0.022 0.0448 0.0140 0.0153
C8 -3.071 -3.359 -1.380 -0.0296 0.0271 -0.0194
C9 -3.469 -0.476 -1.663 -0.0246 -0.0319 0.0555
C10 -4.874 0.780 0.247 -0.0082 0.0234 -0.0125
C11 -5.263 3.434 0.106 0.0357 -0.0332 -0.0353
C12 -4.106 4.775 -1.915 -0.0165 -0.0369 0.0231
C13 -2.797 3.435 -3.731 0.0225 0.0404 -0.0212
C14 -2.396 0.876 -3.535 0.0106 -0.0010 -0.0298
H15 4.507 3.621 1.986 -0.0032 0.0053 0.0031
H16 6.802 3.434 -0.555 0.0129 0.0069 -0.0134
H17 7.581 -1.015 0.491 -0.0023 0.0058 0.0030
H18 6.134 -2.192 4.890 0.0046 -0.0072 0.0035
H19 3.678 -0.014 4.583 -0.0069 0.0047 0.0067
H20 0.643 -0.467 0.895 0.0026 0.0194 0.0007
H21 -0.337 -5.925 0.164 0.0012 -0.0267 0.0039
H22 -4.750 -4.224 -0.411 0.0131 0.0066 -0.0110
H23 -2.970 -4.124 -3.336 -0.0009 -0.0025 0.0134
H24 -5.830 -0.246 1.752 0.0060 -0.0016 -0.0038
H25 -6.332 4.364 1.473 -0.0153 0.0140 0.0203
H26 -4.326 6.737 -1.993 -0.0019 0.0259 -0.0050
H27 -1.876 4.559 -5.291 -0.0119 -0.0174 0.0175
H28 -1.290 -0.099 -4.953 0.0007 0.0010 -0.0011

**C=CCC[C@@H](O)Br**

Energy above the relaxed shape: 0.0159 hartree

atom x y z Fx Fy Fz
C1 1.695 -0.310 4.185 0.0106 -0.0044 -0.0003
C2 -0.398 -0.389 2.926 -0.0667 -0.0059 -0.0038
C3 -1.262 1.637 1.182 -0.0272 -0.0301 -0.0351
C4 -1.765 0.508 -1.526 0.0378 0.0113 0.0032
C5 0.611 -0.689 -2.647 0.0203 -0.0045 0.0548
O6 0.041 -1.830 -4.806 -0.0198 -0.0118 -0.0332
Br7 3.331 1.887 -3.207 -0.0016 0.0011 0.0013
H8 2.161 -1.704 5.476 0.0108 -0.0233 0.0237
H9 2.992 1.085 3.734 0.0264 0.0260 -0.0018
H10 -1.865 -1.847 3.357 0.0159 0.0090 -0.0051
H11 0.090 3.080 1.020 0.0182 0.0212 -0.0009
H12 -3.073 2.447 1.737 0.0022 0.0003 0.0072
H13 -3.049 -1.040 -1.520 -0.0175 -0.0102 0.0057
H14 -2.366 1.888 -2.916 -0.0062 0.0055 0.0030
H15 1.553 -2.004 -1.216 -0.0108 0.0186 -0.0186
H16 1.468 -2.624 -5.562 0.0075 -0.0028 -0.0002

**C=CC(=O)OCc1cccs1**

Energy above the relaxed shape: 0.0779 hartree

atom x y z Fx Fy Fz
C1 4.028 2.131 -5.606 -0.0007 -0.0002 -0.0008
C2 2.206 0.517 -4.963 0.0037 0.0006 0.0002
C3 2.089 -0.500 -2.359 0.0082 0.0144 -0.0328
O4 3.531 0.014 -0.673 -0.0006 0.0029 -0.0007
O5 0.136 -2.112 -2.117 0.0252 0.0345 0.0053
C6 0.102 -2.625 0.476 -0.1092 -0.1610 -0.0472
C7 -1.637 -1.399 2.057 0.0009 0.0539 0.0306
C8 -0.691 0.414 3.642 -0.0131 0.0098 0.0121
C9 -2.615 1.781 4.918 0.0013 0.0016 0.0046
C10 -4.985 0.982 4.273 0.0039 0.0001 -0.0005
S11 -4.885 -1.423 2.122 0.0024 -0.0050 -0.0062
H12 4.146 2.898 -7.492 0.0002 0.0003 0.0000
H13 5.422 2.695 -4.225 0.0003 0.0001 -0.0001
H14 0.768 -0.102 -6.272 0.0000 -0.0001 0.0002
H15 -1.227 -4.901 0.071 0.0326 0.0493 0.0170
H16 1.639 -3.552 1.193 0.0468 -0.0012 0.0191
H17 1.311 0.750 3.842 -0.0004 0.0005 -0.0013
H18 -2.263 3.283 6.252 -0.0007 0.0000 0.0004
H19 -6.772 1.674 4.954 -0.0006 -0.0006 0.0002

**NCc1ccc(Cl)o1**

Energy above the relaxed shape: 0.0796 hartree

atom x y z Fx Fy Fz
N1 -0.090 2.017 -4.078 0.0348 0.1057 -0.0238
C2 -0.853 -0.279 -3.137 0.1851 -0.0313 0.0777
C3 -0.337 -0.489 -0.239 -0.0218 0.0138 0.0540
C4 -1.803 -0.669 2.060 -0.0471 -0.0141 -0.0984
C5 -0.069 -0.774 4.027 -0.1008 -0.0118 0.1044
C6 2.170 -0.577 3.186 0.0802 0.0319 -0.0639
Cl7 4.902 -0.262 4.782 0.0090 -0.0001 -0.0022
O8 2.180 -0.089 0.547 -0.0153 -0.0302 0.0141
H9 -1.058 3.736 -3.508 0.0189 -0.0509 -0.0079
H10 1.868 2.414 -3.867 -0.0396 -0.0113 -0.0016
H11 0.642 -1.802 -3.911 -0.0437 0.0274 0.0078
H12 -2.565 -0.596 -3.492 -0.1393 -0.0363 -0.0302
H13 -4.047 -0.986 1.976 0.0611 0.0084 0.0090
H14 -0.696 -0.874 6.111 0.0183 -0.0014 -0.0390

**CC(=O)C[C@@H]1C(=O)OC[C@H]1C**

Energy above the relaxed shape: 0.0350 hartree

atom x y z Fx Fy Fz
C1 -1.670 -5.716 -2.312 0.0003 0.0000 0.0000
C2 -0.141 -3.363 -1.841 -0.0001 -0.0001 -0.0003
O3 1.166 -2.417 -3.465 0.0004 0.0000 0.0001
C4 -0.300 -2.277 0.800 -0.0005 0.0002 -0.0001
C5 1.050 0.224 1.114 0.0008 0.0000 -0.0044
C6 1.769 0.705 3.852 -0.0004 0.0022 0.0008
O7 2.327 -0.819 5.427 0.0001 -0.0007 -0.0003
O8 1.693 3.214 4.329 0.0020 0.0006 0.0034
C9 0.990 4.552 2.070 0.0009 -0.0045 0.0156
C10 -0.380 2.631 0.418 0.0135 0.0121 0.0367
C11 -0.193 3.620 -2.134 -0.0727 -0.0961 -0.0769
H12 -1.412 -6.347 -4.246 0.0001 0.0001 0.0002
H13 -1.089 -7.199 -1.005 0.0000 0.0001 0.0000
H14 -3.662 -5.341 -1.953 -0.0004 0.0001 -0.0001
H15 0.528 -3.662 2.094 0.0000 0.0001 0.0001
H16 -2.288 -2.124 1.345 0.0001 0.0000 0.0000
H17 2.818 0.162 0.038 -0.0001 -0.0002 0.0004
H18 -0.168 6.152 2.629 -0.0003 0.0003 -0.0003
H19 2.707 5.233 1.149 -0.0006 -0.0005 0.0000
H20 -2.318 2.451 1.116 -0.0001 0.0014 -0.0046
H21 -1.270 5.198 -2.621 -0.0080 0.0344 0.0022
H22 1.514 3.409 -3.104 0.0326 0.0072 -0.0044
H23 -1.455 1.980 -3.475 0.0324 0.0433 0.0320